Calculated electron affinities of radicals (isolated molecules, 298.15 K, ±0.5 kcal/mol)

| radical | anion | electron affinity (kcal/mol) |
| --- | --- | --- |
| COC(=O)[CH]CCSC | COC(=O)[CH-]CCSC | 41.2 |
| [CH2]C(=O)NCCCC(=O)OC | [CH2-]C(=O)NCCCC(=O)OC | 41.8 |
| COCCC[CH]C=O | COCCC[CH-]C=O | 43.0 |
| COCCCCCC[O] | COCCCCCC[O-] | 43.1 |
| COC(=O)CC[CH]S(C)(=O)=O | COC(=O)CC[CH-]S(C)(=O)=O | 48.6 |
| COC(=O)[CH]CC[N+](=O)[O-] | COC(=O)[CH-]CC[N+](=O)[O-] | 50.6 |
| COC(=O)[CH]CCS(C)(=O)=O | COC(=O)[CH-]CCS(C)(=O)=O | 51.2 |
| COC(=O)[CH]CCNC(C)=O | COC(=O)[CH-]CCNC(C)=O | 51.7 |
| [CH2]S(=O)(=O)CCCC(=O)OC | [CH2-]S(=O)(=O)CCCC(=O)OC | 52.7 |
| COC(=O)CCC[N]C(C)=O | COC(=O)CCC[N-]C(C)=O | 63.8 |